## Geometry, computed (isolated molecules, Å, at the energy minimum)

### C=C(C)c1nccc(N(C)C)n1, C9H13N3

25
C9H13N3
C -0.098 3.753 0.611
C 0.110 2.616 -0.062
C 0.550 2.598 -1.494
C -0.095 1.306 0.604
N -0.494 1.307 1.882
C -0.673 0.099 2.420
C -0.469 -1.086 1.744
C -0.037 -0.978 0.410
N 0.233 -2.067 -0.361
C -0.169 -3.375 0.108
C 0.418 -1.897 -1.790
N 0.134 0.229 -0.151
H -0.417 3.731 1.642
H 0.047 4.710 0.130
H -0.173 2.071 -2.115
H 0.664 3.614 -1.865
H 1.497 2.071 -1.604
H -1.004 0.081 3.451
H -0.642 -2.031 2.230
H -1.255 -3.463 0.213
H 0.291 -3.600 1.069
H 0.170 -4.118 -0.607
H 1.017 -1.014 -1.976
H -0.535 -1.781 -2.314
H 0.930 -2.774 -2.178

Rotational constants (GHz): 1.729, 0.662, 0.484

### FC(F)(F)O[C@H]1CC[C@@H]2CCC[C@H]2C1, C10H15F3O

29
C10H15F3O
F -2.677 -2.963 0.501
C -1.564 -3.427 1.091
F -1.718 -3.199 2.404
F -1.517 -4.736 0.907
O -0.452 -2.885 0.601
C -0.376 -1.436 0.680
C 0.984 -1.092 1.262
C 1.206 0.421 1.306
C 0.996 1.006 -0.078
C 1.040 2.521 -0.243
C 0.283 2.785 -1.569
C -0.455 1.466 -1.909
C -0.388 0.659 -0.618
C -0.592 -0.843 -0.703
H -1.160 -1.087 1.355
H 1.066 -1.533 2.256
H 1.747 -1.559 0.635
H 0.497 0.882 2.002
H 2.207 0.635 1.683
H 1.731 0.558 -0.759
H 2.054 2.919 -0.252
H 0.515 2.987 0.593
H -0.419 3.610 -1.456
H 0.969 3.062 -2.368
H -1.475 1.632 -2.254
H 0.073 0.925 -2.698
H -1.123 1.073 0.086
H -1.589 -1.100 -1.063
H 0.136 -1.281 -1.391

Rotational constants (GHz): 1.691, 0.330, 0.299

### FC(F)(F)O[C@H]1CC[C@@H]2CCC[C@@H]2C1, C10H15F3O

29
C10H15F3O
F 1.007 -2.271 2.983
C -0.244 -2.648 2.674
F -0.815 -3.117 3.770
F -0.120 -3.663 1.804
O -0.983 -1.650 2.199
C -0.460 -0.987 1.016
C -1.566 -0.941 -0.016
C -1.079 -0.203 -1.258
C -0.646 1.225 -0.932
C 0.124 1.869 -2.084
C 1.552 1.300 -1.965
C 1.703 0.846 -0.493
C 0.389 1.247 0.201
C 0.001 0.402 1.412
H 0.372 -1.580 0.632
H -1.881 -1.957 -0.256
H -2.424 -0.423 0.420
H -0.240 -0.753 -1.696
H -1.864 -0.184 -2.016
H -1.531 1.804 -0.658
H -0.328 1.670 -3.055
H 0.140 2.951 -1.946
H 2.298 2.044 -2.239
H 1.688 0.456 -2.640
H 1.854 -0.233 -0.442
H 2.561 1.303 -0.003
H 0.490 2.284 0.534
H 0.831 0.329 2.116
H -0.830 0.878 1.939

Rotational constants (GHz): 1.638, 0.352, 0.332

### COC(C)(OC)C(C)(C)C, C8H18O2

28
C8H18O2
C -2.161 1.571 -0.591
O -1.221 0.526 -0.760
C -0.339 0.324 0.322
C -1.093 0.170 1.637
O 0.452 1.482 0.549
C 1.132 2.057 -0.551
C 0.491 -0.943 -0.044
C 0.940 -0.947 -1.509
C -0.371 -2.193 0.163
C 1.725 -1.033 0.853
H -2.582 1.765 -1.573
H -1.685 2.478 -0.216
H -2.965 1.283 0.089
H -1.917 -0.531 1.530
H -1.482 1.138 1.943
H -0.426 -0.181 2.420
H 0.571 1.937 -1.477
H 1.234 3.117 -0.328
H 2.128 1.629 -0.675
H 0.089 -0.878 -2.182
H 1.460 -1.885 -1.708
H 1.629 -0.140 -1.741
H -0.599 -2.363 1.213
H 0.169 -3.067 -0.204
H -1.306 -2.116 -0.391
H 2.271 -1.949 0.622
H 1.460 -1.063 1.910
H 2.394 -0.189 0.699

Rotational constants (GHz): 1.643, 1.186, 1.036